Bond dissociation enthalpy by substituent (computed, gas phase, 298.15 K, ±1.8 kJ/mol)

substituent: molecule | product | bond dissociation enthalpy (kJ/mol)
hydroxy: N=C(Br)CO | N=C(Br)[CH]O + [H] | 342
ethynyl: C#CCC(=N)Br | C#C[CH]C(=N)Br + [H] | 347
phenyl: N=C(Br)Cc1ccccc1 | N=C(Br)[CH]c1ccccc1 + [H] | 350
carbamoyl: N=C(Br)CC(N)=O | N=C(Br)[CH]C(N)=O + [H] | 385
H: CC(=N)Br | [CH2]C(=N)Br + [H] | 397
trifluoromethyl: N=C(Br)CC(F)(F)F | N=C(Br)[CH]C(F)(F)F + [H] | 402